**Conformers, computed (isolated molecules, atoms numbered as in the SMILES, hydrogens last, ±0.4 kJ/mol)**

CN(C)[C@H]1CCC[C@H]2CC[C@@]21S

{"conformer": "1", "shape": "C1-N2-C4-C5 179°; C10-C11-S12-H31 -113°; N2 on C4 equatorial; C9 on C8 equatorial; C10 on C11 equatorial; S12 on C11 axial", "delta_e_kj_per_mol": 0.00}
{"conformer": "2", "shape": "C1-N2-C4-C5 60°; C10-C11-S12-H31 50°; N2 on C4 equatorial; C9 on C8 equatorial; C10 on C11 equatorial; S12 on C11 axial", "delta_e_kj_per_mol": 6.23}
{"conformer": "3", "shape": "C1-N2-C4-C5 180°; C10-C11-S12-H31 -59°; N2 on C4 equatorial; C9 on C8 equatorial; C10 on C11 equatorial; S12 on C11 axial", "delta_e_kj_per_mol": 15.90}
{"conformer": "4", "shape": "C1-N2-C4-C5 -178°; C10-C11-S12-H31 35°; N2 on C4 equatorial; C9 on C8 equatorial; C10 on C11 equatorial; S12 on C11 axial", "delta_e_kj_per_mol": 19.39}

CN(C)[C@H]1CCC[C@@H]2CC[C@]21S

{"conformer": "1", "shape": "C1-N2-C4-C5 33°; C10-C11-S12-H31 63°; N2 on C4 axial; C9 on C8 equatorial; C10 on C11 equatorial; S12 on C11 axial", "delta_e_kj_per_mol": 0.00}
{"conformer": "2", "shape": "C1-N2-C4-C5 167°; C10-C11-S12-H31 -170°", "delta_e_kj_per_mol": 8.30}
{"conformer": "3", "shape": "C1-N2-C4-C5 161°; C10-C11-S12-H31 68°; N2 on C4 axial; C9 on C8 equatorial; C10 on C11 equatorial; S12 on C11 axial", "delta_e_kj_per_mol": 18.48}
{"conformer": "4", "shape": "C1-N2-C4-C5 161°; C10-C11-S12-H31 -28°; N2 on C4 axial; C9 on C8 equatorial; C10 on C11 equatorial; S12 on C11 axial", "delta_e_kj_per_mol": 23.36}